## Conformers, computed (gas phase, atoms numbered as in the SMILES, hydrogens last, ±0.1 kcal/mol)

### CC(=O)[C@H]1C[C@@H](C(=O)O)OC1=O

{"conformer": "1", "shape": "C1-C2-C4-C5 -160°; C5-C6-C7-O8 89°; C6-C7-O9-H20 175°", "energy_above_the_lowest_kcal_per_mol": 0.00}
{"conformer": "2", "shape": "C1-C2-C4-C5 173°; C5-C6-C7-O8 -75°; C6-C7-O9-H20 -176°", "energy_above_the_lowest_kcal_per_mol": 0.55}
{"conformer": "3", "shape": "C1-C2-C4-C5 -169°; C5-C6-C7-O8 -87°; C6-C7-O9-H20 -175°", "energy_above_the_lowest_kcal_per_mol": 0.83}
{"conformer": "4", "shape": "C1-C2-C4-C5 172°; C5-C6-C7-O8 99°; C6-C7-O9-H20 177°", "energy_above_the_lowest_kcal_per_mol": 1.98}
{"conformer": "5", "shape": "C1-C2-C4-C5 168°; C5-C6-C7-O8 -67°; C6-C7-O9-H20 3°", "energy_above_the_lowest_kcal_per_mol": 2.10}

### CC(=O)[C@H]1C[C@H](C(C)(C)C)OC1=O

{"conformer": "1", "shape": "C1-C2-C4-C5 170°; C5-C6-C7-C8 59°", "energy_above_the_lowest_kcal_per_mol": 0.00}
{"conformer": "2", "shape": "C1-C2-C4-C5 169°; C5-C6-C7-C8 68°", "energy_above_the_lowest_kcal_per_mol": 0.85}

### CC(=O)[C@H]1C[C@H](C(C)=O)OC1=O

{"conformer": "1", "shape": "C1-C2-C4-C5 169°; C5-C6-C7-C8 -104°", "energy_above_the_lowest_kcal_per_mol": 0.00}
{"conformer": "2", "shape": "C1-C2-C4-C5 168°; C5-C6-C7-C8 -140°", "energy_above_the_lowest_kcal_per_mol": 0.03}
{"conformer": "3", "shape": "C1-C2-C4-C5 166°; C5-C6-C7-C8 -166°", "energy_above_the_lowest_kcal_per_mol": 0.56}
{"conformer": "4", "shape": "C1-C2-C4-C5 170°; C5-C6-C7-C8 82°", "energy_above_the_lowest_kcal_per_mol": 1.78}